Reaction enthalpies from bond strengths (computed, isolated molecules, 298.15 K, bond dissociation enthalpies in kcal/mol, machine-learned potential, ±0.5 kcal/mol)

O=C(O)CC(F)(F)F + bromine (BrBr) → O=C(O)Br + FC(F)(F)CBr
Broken: C-C in O=C(O)CC(F)(F)F 91.4, Br-Br in bromine (BrBr) 46.0
Formed: C-Br in O=C(O)Br 68.8, C-Br in FC(F)(F)CBr 68.9
ΔH = 137.4 - 137.7 = -0.3 kcal/mol

c1nnnc2c1OCNC2 + chlorine (ClCl) → hydrogen chloride (Cl) + Clc1nnnc2c1OCNC2
Broken: H-C in c1nnnc2c1OCNC2 107.6, Cl-Cl in chlorine (ClCl) 57.8
Formed: H-Cl in hydrogen chloride (Cl) 103.0, C-Cl in Clc1nnnc2c1OCNC2 90.8
ΔH = 165.4 - 193.8 = -28.4 kcal/mol

OB(O)CC(O)(O)O + hydrogen ([H][H]) → OC(O)O + CB(O)O
Broken: C-C in OB(O)CC(O)(O)O 88.6, H-H in hydrogen ([H][H]) 104.1
Formed: C-H in OC(O)O 97.0, C-H in CB(O)O 98.8
ΔH = 192.7 - 195.8 = -3.1 kcal/mol